Calculated geometry and vibrations of CNc1c(O)nnc2c(N)c(OC)cc(S(N)(=O)=O)c12, C10H13N5O4S (gas phase, Å, at the energy minimum):

33
CNc1c(O)nnc2c(N)c(OC)cc(S(N)(=O)=O)c12 C10H13N5O4S
N -1.553 -3.008 1.481
C -0.896 2.703 -2.970
O 1.028 -3.035 2.173
H -4.104 1.407 -1.893
H 0.571 3.036 -0.042
O -3.202 1.750 -1.927
N 1.391 2.804 0.511
C -0.428 0.093 -0.253
H 2.548 -3.958 3.105
H -0.063 3.273 -3.371
C -2.457 0.832 -1.262
C 0.924 0.117 0.226
H 2.413 -0.832 1.381
C 0.604 -1.989 1.406
C 1.396 -0.907 1.030
C -0.729 -2.028 1.039
C 2.397 -3.044 2.542
H 2.641 -2.186 3.169
H -2.459 -3.062 1.047
S 2.097 1.423 -0.000
C -1.073 1.008 -1.138
O 2.340 1.597 -1.403
O 3.190 1.177 0.881
H 0.591 1.807 -1.883
C -1.247 -0.980 0.214
H -1.133 -3.832 1.865
H 3.040 -3.045 1.661
N -3.146 -0.194 -0.779
H -1.244 2.004 -3.730
H 1.215 2.793 1.506
H -1.705 3.381 -2.726
N -2.555 -1.124 -0.078
N -0.394 2.019 -1.777

Vibrational wavenumbers, cm⁻¹: 37, 53, 82, 91, 104, 136, 158, 183, 187, 214, 228, 246, 261, 278, 305, 311, 322, 334, 340, 353, 365, 380, 391, 434, 466, 481, 491, 512, 542, 546, 564, 591, 609, 630, 650, 662, 684, 707, 734, 776, 804, 808, 874, 889, 918, 923, 978, 1074, 1088, 1125, 1136, 1149, 1162, 1182, 1186, 1204, 1217, 1228, 1246, 1303, 1326, 1342, 1375, 1396, 1404, 1428, 1471, 1484, 1500, 1505, 1508, 1518, 1521, 1530, 1560, 1595, 1605, 1625, 1641, 1664, 3029, 3047, 3100, 3128, 3163, 3174, 3233, 3458, 3473, 3589, 3613, 3729, 3767
Zero-point energy: 661 kJ/mol
Entropy at 298.15 K (vibrations below 60 cm^-1 counted as 60): 571.8 J/(mol K)
Rotational constants (GHz): 0.402, 0.306, 0.183